Geometry and vibrations, computed (gas phase, Å, at the energy minimum)

FC(F)(F)[C@@H]1NC[C@H]2CCCCC[C@@H]21, C10H16F3N:

30
FC(F)(F)[C@@H]1NC[C@H]2CCCCC[C@@H]21 C10H16F3N
F 2.755 -1.017 -1.640
C 1.659 -1.658 -2.036
F 1.787 -1.872 -3.357
F 1.659 -2.864 -1.447
C 0.370 -0.920 -1.760
N 0.370 0.349 -2.471
C -0.727 1.103 -1.876
C -0.476 0.902 -0.389
C -1.667 1.230 0.497
C -1.540 0.730 1.941
C -0.123 0.746 2.520
C 0.696 -0.502 2.180
C 1.173 -0.658 0.737
C 0.042 -0.552 -0.285
H -0.411 -1.602 -2.124
H 0.265 0.220 -3.468
H -1.713 0.696 -2.146
H -0.689 2.148 -2.181
H 0.358 1.554 -0.120
H -2.574 0.809 0.055
H -1.801 2.315 0.499
H -2.198 1.331 2.570
H -1.917 -0.294 2.007
H -0.199 0.798 3.608
H 0.409 1.650 2.210
H 0.094 -1.377 2.447
H 1.577 -0.532 2.824
H 1.924 0.101 0.510
H 1.670 -1.625 0.659
H -0.771 -1.208 0.037

Vibrational wavenumbers, cm⁻¹: 50, 81, 117, 136, 175, 205, 251, 261, 289, 317, 336, 374, 406, 456, 475, 512, 530, 578, 592, 688, 712, 774, 791, 808, 857, 878, 894, 922, 946, 985, 1005, 1030, 1052, 1053, 1071, 1091, 1111, 1131, 1149, 1172, 1182, 1184, 1214, 1229, 1236, 1245, 1271, 1300, 1314, 1323, 1327, 1343, 1354, 1376, 1379, 1387, 1392, 1400, 1408, 1412, 1439, 1453, 1488, 1493, 1498, 1505, 1511, 1523, 2949, 2969, 3013, 3018, 3024, 3028, 3034, 3041, 3047, 3060, 3067, 3072, 3079, 3097, 3099, 3545
Zero-point energy: 162.4 kcal/mol
Entropy at 298.15 K (vibrations below 60 cm^-1 counted as 60): 455.2 J/(mol K)
Rotational constants (GHz): 1.227, 0.475, 0.383

FC(F)(F)[C@@H]1NC[C@H]2CCCCC[C@H]21, C10H16F3N:

30
FC(F)(F)[C@@H]1NC[C@H]2CCCCC[C@H]21 C10H16F3N
F -1.476 3.203 -0.853
C -0.795 3.100 0.302
F 0.406 3.652 0.099
F -1.433 3.850 1.201
C -0.695 1.653 0.736
N 0.122 1.564 1.943
C 1.395 0.971 1.520
C 1.055 -0.009 0.395
C 0.625 -1.380 0.921
C 0.728 -2.493 -0.121
C -0.340 -2.490 -1.209
C -0.493 -1.181 -1.981
C -1.075 -0.052 -1.128
C -0.042 0.769 -0.363
H -1.719 1.337 0.938
H -0.332 0.958 2.610
H 2.038 1.767 1.144
H 1.894 0.503 2.367
H 1.923 -0.155 -0.252
H -0.390 -1.341 1.330
H 1.281 -1.640 1.756
H 1.716 -2.430 -0.588
H 0.692 -3.459 0.388
H -0.116 -3.297 -1.910
H -1.308 -2.734 -0.759
H -1.156 -1.362 -2.828
H 0.469 -0.877 -2.403
H -1.646 0.635 -1.755
H -1.793 -0.486 -0.425
H 0.463 1.423 -1.077

Vibrational wavenumbers, cm⁻¹: 38, 69, 101, 144, 166, 235, 242, 252, 295, 330, 341, 364, 414, 431, 497, 523, 535, 587, 645, 690, 726, 758, 793, 820, 847, 871, 894, 900, 945, 969, 989, 998, 1024, 1032, 1059, 1085, 1098, 1134, 1146, 1150, 1163, 1196, 1212, 1217, 1230, 1254, 1267, 1302, 1305, 1313, 1319, 1340, 1354, 1359, 1378, 1383, 1396, 1398, 1403, 1410, 1413, 1482, 1489, 1490, 1493, 1502, 1510, 1512, 3010, 3014, 3016, 3019, 3024, 3038, 3047, 3054, 3061, 3063, 3068, 3074, 3076, 3080, 3111, 3559
Zero-point energy: 162.3 kcal/mol
Entropy at 298.15 K (vibrations below 60 cm^-1 counted as 60): 456.7 J/(mol K)
Rotational constants (GHz): 1.318, 0.449, 0.376

C/N=C(\Cc1ccc(OC)cc1)OC(C)=O, C12H15NO3:

31
C/N=C(\Cc1ccc(OC)cc1)OC(C)=O C12H15NO3
C -4.440 0.678 -0.967
N -3.417 1.490 -0.326
C -2.230 1.084 -0.367
C -1.683 -0.176 -0.999
C -0.439 -0.702 -0.335
C -0.498 -1.233 0.959
C 0.636 -1.705 1.591
C 1.871 -1.657 0.938
O 2.929 -2.141 1.640
C 4.189 -2.111 0.999
C 1.951 -1.134 -0.348
C 0.793 -0.661 -0.970
O -1.298 1.857 0.325
C -0.287 2.374 -0.416
C 0.766 2.964 0.465
O -0.266 2.331 -1.617
H -5.390 1.198 -0.897
H -4.219 0.502 -2.021
H -4.545 -0.291 -0.473
H -2.471 -0.929 -0.967
H -1.484 0.040 -2.049
H -1.448 -1.269 1.479
H 0.594 -2.115 2.589
H 4.896 -2.525 1.709
H 4.481 -1.089 0.749
H 4.184 -2.718 0.092
H 2.891 -1.087 -0.876
H 0.865 -0.240 -1.964
H 1.441 3.568 -0.130
H 1.317 2.145 0.928
H 0.312 3.554 1.257

Vibrational wavenumbers, cm⁻¹: 19, 36, 44, 76, 79, 85, 105, 110, 151, 186, 194, 245, 265, 288, 336, 352, 369, 418, 424, 467, 513, 524, 556, 588, 626, 646, 670, 728, 781, 810, 828, 847, 865, 919, 948, 956, 977, 1030, 1032, 1070, 1082, 1083, 1107, 1128, 1157, 1183, 1195, 1201, 1213, 1234, 1238, 1278, 1288, 1335, 1338, 1360, 1408, 1440, 1454, 1466, 1479, 1480, 1487, 1495, 1506, 1518, 1524, 1556, 1631, 1666, 1755, 1806, 3020, 3021, 3055, 3060, 3086, 3089, 3102, 3139, 3140, 3159, 3170, 3182, 3185, 3206, 3220
Zero-point energy: 158.8 kcal/mol
Entropy at 298.15 K (vibrations below 60 cm^-1 counted as 60): 546.2 J/(mol K)
Rotational constants (GHz): 0.992, 0.308, 0.268

CO[C@@H](O)/C=C/C=O, C5H8O3:

16
CO[C@@H](O)/C=C/C=O C5H8O3
C -0.392 -2.570 0.132
O -0.319 -1.201 -0.234
C 0.411 -0.442 0.675
O 1.778 -0.784 0.687
C 0.235 1.009 0.347
C -0.531 1.487 -0.638
C -0.590 2.935 -0.880
O -1.250 3.448 -1.755
H -0.988 -3.063 -0.629
H -0.879 -2.681 1.104
H 0.599 -3.019 0.173
H 0.074 -0.645 1.697
H 2.138 -0.552 -0.175
H 0.808 1.688 0.968
H -1.116 0.839 -1.274
H 0.023 3.551 -0.196

Vibrational wavenumbers, cm⁻¹: 63, 117, 118, 145, 177, 222, 290, 343, 376, 427, 570, 593, 674, 835, 937, 1013, 1021, 1051, 1089, 1142, 1166, 1188, 1222, 1257, 1284, 1316, 1403, 1417, 1436, 1483, 1500, 1523, 1697, 1755, 2925, 3020, 3024, 3102, 3159, 3161, 3215, 3805
Zero-point energy: 80.4 kcal/mol
Entropy at 298.15 K (vibrations below 60 cm^-1 counted as 60): 392.0 J/(mol K)
Rotational constants (GHz): 4.827, 0.908, 0.796

CO[C@@H](O)/C=C\C=O, C5H8O3:

16
CO[C@@H](O)/C=C\C=O C5H8O3
C 0.824 -1.103 -2.334
O -0.248 -0.459 -1.667
C 0.087 -0.062 -0.381
O 1.080 0.934 -0.448
C -1.182 0.454 0.241
C -1.349 0.727 1.543
C -0.301 0.569 2.560
O 0.885 0.427 2.323
H 1.658 -0.420 -2.483
H 0.439 -1.434 -3.293
H 1.165 -1.970 -1.761
H 0.472 -0.916 0.193
H 1.430 1.003 0.448
H -2.005 0.594 -0.448
H -2.312 1.067 1.902
H -0.645 0.589 3.605

Vibrational wavenumbers, cm⁻¹: 74, 119, 135, 177, 198, 249, 301, 399, 435, 502, 537, 582, 754, 821, 955, 1002, 1005, 1026, 1043, 1106, 1158, 1187, 1207, 1239, 1322, 1364, 1406, 1429, 1450, 1485, 1497, 1523, 1664, 1736, 2973, 2976, 3019, 3108, 3158, 3177, 3195, 3759
Zero-point energy: 80.7 kcal/mol
Entropy at 298.15 K (vibrations below 60 cm^-1 counted as 60): 380.9 J/(mol K)
Rotational constants (GHz): 4.402, 1.251, 1.081